Relaxed molecules: calculated positions (Å); atoms in the order of the SMILES, hydrogens last

**CC/C=C/C=C\C=C\CC(=O)O**

Bonds of each atom but hydrogen, with their lengths:
C1: C2 1.528, H13 1.089, H14 1.091, H15 1.090
C2: C1 1.528, C3 1.495, H16 1.093, H17 1.090
C3: C2 1.495, C4 1.342, H18 1.087
C4: C3 1.342, C5 1.449, H19 1.083
C5: C4 1.449, C6 1.351, H20 1.084
C6: C5 1.351, C7 1.449, H21 1.084
C7: C6 1.449, C8 1.340, H22 1.085
C8: C7 1.340, C9 1.492, H23 1.083
C9: C8 1.492, C10 1.506, H24 1.089, H25 1.094
C10: C9 1.506, O11 1.201, O12 1.349
O11: C10 1.201
O12: C10 1.349, H26 0.965

26
CC/C=C/C=C\C=C\CC(=O)O
C -4.907 0.722 0.255
C -3.775 0.050 1.030
C -2.582 0.940 1.167
C -1.360 0.661 0.687
C -0.232 1.559 0.835
C 1.025 1.345 0.390
C 1.489 0.173 -0.325
C 2.757 0.022 -0.732
C 3.243 -1.175 -1.479
C 4.466 -1.796 -0.856
O 5.149 -1.307 0.003
O 4.738 -2.997 -1.408
H -5.781 0.075 0.199
H -4.590 0.960 -0.761
H -5.207 1.652 0.737
H -4.139 -0.219 2.025
H -3.482 -0.877 0.537
H -2.736 1.885 1.682
H -1.210 -0.279 0.170
H -0.432 2.487 1.358
H 1.770 2.109 0.579
H 0.777 -0.618 -0.535
H 3.486 0.793 -0.515
H 2.469 -1.937 -1.562
H 3.527 -0.912 -2.502
H 5.540 -3.316 -0.977

**O=C(CCO)OP(=O)(O)O**

Bonds of each atom but hydrogen, with their lengths:
O1: C2 1.209
C2: O1 1.209, C3 1.496, O6 1.353
C3: C2 1.496, C4 1.518, H11 1.091, H12 1.092
C4: C3 1.518, O5 1.411, H13 1.092, H14 1.087
O5: C4 1.411, H15 0.961
O6: C2 1.353, P7 1.632
P7: O6 1.632, O8 1.448, O9 1.567, O10 1.564
O8: P7 1.448
O9: P7 1.567, H16 0.961
O10: P7 1.564, H17 0.967

17
O=C(CCO)OP(=O)(O)O
O -0.727 -0.651 0.789
C 0.018 -0.142 -0.015
C 1.299 -0.741 -0.504
C 1.511 -2.145 0.034
O 1.676 -2.160 1.435
O -0.238 1.058 -0.585
P -1.427 2.009 0.002
O -1.037 2.694 1.217
O -1.712 2.910 -1.248
O -2.692 1.090 0.010
H 1.284 -0.724 -1.595
H 2.108 -0.081 -0.185
H 0.683 -2.788 -0.273
H 2.426 -2.553 -0.389
H 0.832 -1.911 1.820
H -1.483 3.825 -1.066
H -2.522 0.307 0.552

**C=C/C=C(/CCl)C(=O)Oc1ccccc1**

Bonds of each atom but hydrogen, with their lengths:
C1: C2 1.339, H16 1.080, H17 1.082
C2: C1 1.339, C3 1.450, H18 1.078
C3: C2 1.450, C4 1.350, H19 1.086
C4: C3 1.350, C5 1.493, C7 1.487
C5: C4 1.493, Cl6 1.799, H20 1.084, H21 1.083
Cl6: C5 1.799
C7: C4 1.487, O8 1.201, O9 1.359
O8: C7 1.201
O9: C7 1.359, C10 1.395
C10: O9 1.395, C11 1.384, C15 1.385
C11: C10 1.384, C12 1.391, H22 1.079
C12: C11 1.391, C13 1.391, H23 1.080
C13: C12 1.391, C14 1.392, H24 1.080
C14: C13 1.392, C15 1.389, H25 1.080
C15: C10 1.385, C14 1.389, H26 1.081

26
C=C/C=C(/CCl)C(=O)Oc1ccccc1
C -3.812 1.019 -2.847
C -2.746 0.777 -2.073
C -2.112 -0.527 -2.072
C -1.045 -0.941 -1.356
C -0.554 -2.344 -1.497
Cl 1.028 -2.384 -2.353
C -0.319 -0.039 -0.423
O -0.389 1.159 -0.382
O 0.462 -0.773 0.413
C 1.271 -0.067 1.303
C 2.634 -0.055 1.063
C 3.469 0.584 1.974
C 2.935 1.198 3.102
C 1.561 1.173 3.322
C 0.718 0.537 2.420
H -4.289 1.988 -2.858
H -4.226 0.254 -3.491
H -2.330 1.548 -1.444
H -2.568 -1.263 -2.728
H -0.383 -2.820 -0.538
H -1.240 -2.933 -2.094
H 3.020 -0.541 0.180
H 4.535 0.600 1.801
H 3.586 1.692 3.808
H 1.144 1.649 4.197
H -0.352 0.512 2.571